Computed proton affinities (isolated molecules, 298.15 K, from a machine-learned potential, ±0.5 kcal/mol)

**N#Cc1ccc(C2C=COC2)cc1**

ion formed	atom	proton affinity (kcal/mol)
[NH+]#Cc1ccc(C2C=COC2)cc1	N	196.8
N#Cc1ccc(C2C=C[OH+]C2)cc1	O	182.0

**NC1C=COC1**

ion formed	atom	proton affinity (kcal/mol)
[NH3+]C1C=COC1	N	217.4
NC1C=C[OH+]C1	O	187.9

**NCC1C=COC1**

ion formed	atom	proton affinity (kcal/mol)
[NH3+]CC1C=COC1	N	222.2

**Nc1ccc(C2C=COC2)cc1**

ion formed	atom	proton affinity (kcal/mol)
[NH3+]c1ccc(C2C=COC2)cc1	N	211.9
Nc1ccc(C2C=C[OH+]C2)cc1	O	192.7

**O=C(O)C1C=COC1**

ion formed	atom	proton affinity (kcal/mol)
OC(=[OH+])C1C=COC1	O	194.5
O=C(O)C1C=C[OH+]C1	O	187.6

**O=C(O)CC1C=COC1**

ion formed	atom	proton affinity (kcal/mol)
OC(=[OH+])CC1C=COC1	O	203.2
O=C(O)CC1C=C[OH+]C1	O	203.2

**O=CC1C=COC1**

ion formed	atom	proton affinity (kcal/mol)
O=CC1C=C[OH+]C1	O	185.3

**O=[N+]([O-])C1C=COC1**

ion formed	atom	proton affinity (kcal/mol)
O=[N+]([O-])C1C=C[OH+]C1	O	175.5